Bond strengths of O=[N+]([O-])c1cc(O)no1 (computed, gas phase, 298.15 K, machine-learned potential, ±0.02 eV)

bond: radicals formed | bond dissociation enthalpy (eV)
C-H: O=[N+]([O-])c1[c]c(O)no1 + hydrogen atom, [H] | 5.387
C-O: O=[N+]([O-])c1c[c]no1 + hydroxyl radical, [OH] | 5.131
O-H: [O]c1cc([N+](=O)[O-])on1 + hydrogen atom, [H] | 4.178
C-N: O=[N+][O-] + Oc1c[c]on1 | 3.015